Bonds broken and formed (calculated, isolated molecules, 298.15 K, bond dissociation enthalpies in kJ/mol, ±3 kJ/mol)

C#CC(NC(=O)c1ccccc1)C(C)C + ClCl (chlorine) → C#CCl (chloroacetylene) + CC(C)C(Cl)NC(=O)c1ccccc1
Broken: C-C in C#CC(NC(=O)c1ccccc1)C(C)C 492, Cl-Cl in ClCl (chlorine) 242
Formed: C-Cl in C#CCl (chloroacetylene) 459, C-Cl in CC(C)C(Cl)NC(=O)c1ccccc1 334
ΔH = 734 - 793 = -59 kJ/mol